Conformers, computed (gas phase, atoms numbered as in the SMILES, hydrogens last, ±0.1 kcal/mol)

C=CO[C@@H](/C=C\c1ccc(C#N)cc1)CO

| conformer | shape | ΔE (kcal/mol) |
| --- | --- | --- |
| 1 | C1-C2-O3-C4 0°; C2-O3-C4-C5 78°; O3-C4-C5-C6 -133°; C5-C6-C7-C8 139°; O3-C4-C15-O16 62° | 0.00 |
| 2 | C1-C2-O3-C4 -169°; C2-O3-C4-C5 74°; O3-C4-C5-C6 -132°; C5-C6-C7-C8 -40°; O3-C4-C15-O16 61° | 1.55 |
| 3 | C1-C2-O3-C4 -3°; C2-O3-C4-C5 75°; O3-C4-C5-C6 13°; C5-C6-C7-C8 50°; O3-C4-C15-O16 61° | 2.40 |
| 4 | C1-C2-O3-C4 -176°; C2-O3-C4-C5 68°; O3-C4-C5-C6 -126°; C5-C6-C7-C8 136°; O3-C4-C15-O16 -60° | 2.68 |
| 5 | C1-C2-O3-C4 -1°; C2-O3-C4-C5 158°; O3-C4-C5-C6 -102°; C5-C6-C7-C8 38°; O3-C4-C15-O16 172° | 2.82 |

C=Cc1cc(C)c2c(S(N)(=O)=O)c(C=O)ccc2c1CC(=O)O

| conformer | shape | ΔE (kcal/mol) |
| --- | --- | --- |
| 1 | C1-C2-C3-C4 34°; C7-C8-S9-N10 -140°; C8-S9-N10-H31 -137°; C8-C13-C14-O15 -164°; C18-C19-C20-C21 85° | 0.00 |
| 2 | C1-C2-C3-C4 29°; C7-C8-S9-N10 141°; C8-S9-N10-H31 -97°; C8-C13-C14-O15 164°; C18-C19-C20-C21 -78° | 0.44 |
| 3 | C1-C2-C3-C4 34°; C7-C8-S9-N10 101°; C8-S9-N10-H31 130°; C8-C13-C14-O15 -164°; C18-C19-C20-C21 87° | 1.09 |
| 4 | C1-C2-C3-C4 -30°; C7-C8-S9-N10 138°; C8-S9-N10-H31 -126°; C8-C13-C14-O15 -4°; C18-C19-C20-C21 -97°; hydrogen bond N10-H···O15 2.14 Å | 1.20 |
| 5 | C1-C2-C3-C4 32°; C7-C8-S9-N10 139°; C8-S9-N10-H31 -126°; C8-C13-C14-O15 -7°; C18-C19-C20-C21 76°; hydrogen bond N10-H···O15 2.15 Å | 1.23 |

COC(=O)[C@@H]1CC[C@@H]1SC

| conformer | shape | ΔE (kcal/mol) |
| --- | --- | --- |
| 1 | C1-O2-C3-O4 4°; O2-C3-C5-C6 -170°; C7-C8-S9-C10 177° | 0.00 |
| 2 | C1-O2-C3-O4 -5°; O2-C3-C5-C6 19°; C7-C8-S9-C10 -179° | 0.61 |
| 3 | C1-O2-C3-O4 5°; O2-C3-C5-C6 -175°; C7-C8-S9-C10 61° | 1.64 |
| 4 | C1-O2-C3-O4 3°; O2-C3-C5-C6 180°; C7-C8-S9-C10 75° | 2.32 |

C=C(C)/C=C/C=C/SC

| conformer | shape | ΔE (kcal/mol) |
| --- | --- | --- |
| 1 | C1-C2-C4-C5 -180°; C4-C5-C6-C7 180°; C6-C7-S8-C9 -180° | 0.00 |
| 2 | C1-C2-C4-C5 179°; C4-C5-C6-C7 28°; C6-C7-S8-C9 -149° | 2.57 |
| 3 | C1-C2-C4-C5 32°; C4-C5-C6-C7 -180°; C6-C7-S8-C9 -151° | 2.91 |
| 4 | C1-C2-C4-C5 32°; C4-C5-C6-C7 -179°; C6-C7-S8-C9 152° | 2.92 |

C=C(C)/C=C/C=C\SC

| conformer | shape | ΔE (kcal/mol) |
| --- | --- | --- |
| 1 | C1-C2-C4-C5 179°; C4-C5-C6-C7 -177°; C6-C7-S8-C9 -163° | 0.00 |
| 2 | C1-C2-C4-C5 179°; C4-C5-C6-C7 176°; C6-C7-S8-C9 158° | 0.01 |
| 3 | C1-C2-C4-C5 180°; C4-C5-C6-C7 180°; C6-C7-S8-C9 -179° | 0.05 |
| 4 | C1-C2-C4-C5 29°; C4-C5-C6-C7 176°; C6-C7-S8-C9 158° | 3.29 |
| 5 | C1-C2-C4-C5 33°; C4-C5-C6-C7 -180°; C6-C7-S8-C9 178° | 3.34 |

C=C(C)/C=C\C=C\SC

| conformer | shape | ΔE (kcal/mol) |
| --- | --- | --- |
| 1 | C1-C2-C4-C5 180°; C4-C5-C6-C7 -180°; C6-C7-S8-C9 -152° | 0.00 |
| 2 | C1-C2-C4-C5 180°; C4-C5-C6-C7 -180°; C6-C7-S8-C9 178° | 0.13 |
| 3 | C1-C2-C4-C5 45°; C4-C5-C6-C7 -176°; C6-C7-S8-C9 152° | 0.57 |
| 4 | C1-C2-C4-C5 45°; C4-C5-C6-C7 -175°; C6-C7-S8-C9 176° | 0.70 |